**Reaction enthalpies from bond strengths, calculated (isolated molecules, 298.15 K, bond dissociation enthalpies in kcal/mol, machine-learned potential, ±0.5 kcal/mol)**

COCC1OC1SC + methane (C) -> dimethyl sulfide (CSC) + methoxymethyloxirane (COCC1CO1): ΔH 6.5 kcal/mol
  broken: S-C in COCC1OC1SC 78.2, C-H in methane (C) 104.7
  formed: S-C in dimethyl sulfide (CSC) 72.8, C-H in methoxymethyloxirane (COCC1CO1) 103.6

COCNC(=O)O + ammonia (N) -> CON + CNC(=O)O: ΔH 41.2 kcal/mol
  broken: O-C in COCNC(=O)O 83.7, N-H in ammonia (N) 107.2
  formed: O-N in CON 55.3, C-H in CNC(=O)O 94.4

O=C(CF)CCO + chlorine (ClCl) -> O=C(CF)CCl + OCCl: ΔH -16.9 kcal/mol
  broken: C-C in O=C(CF)CCO 82.2, Cl-Cl in chlorine (ClCl) 57.8
  formed: C-Cl in O=C(CF)CCl 73.7, C-Cl in OCCl 83.2

C=C(C)C1CC(=O)N1 + hydrogen sulfide (S) -> O=C1CC(S)N1 + propene (C=CC): ΔH 8.1 kcal/mol
  broken: C-C in C=C(C)C1CC(=O)N1 98.4, S-H in hydrogen sulfide (S) 90.9
  formed: C-S in O=C1CC(S)N1 73.6, C-H in propene (C=CC) 107.6